A relaxed molecule: calculated positions (Å); atoms in the order of the SMILES, hydrogens last

atom  x (Å)   y (Å)   z (Å)
C1    -4.002  -0.111  -3.100
C2    -2.656  -0.312  -2.476
O3    -1.608  -0.357  -3.067
O4    -2.760  -0.433  -1.137
C5    -1.518  -0.596  -0.433
C6    -1.832  -1.303  0.859
F7    -2.525  -0.467  1.720
C8    -0.858  0.765   -0.233
C9    0.519   0.625   0.354
C10   0.751   0.838   1.712
C11   2.025   0.685   2.246
C12   3.077   0.310   1.418
C13   4.461   0.206   1.985
F14   4.453   -0.228  3.250
F15   5.083   1.395   1.990
F16   5.231   -0.629  1.281
C17   2.861   0.089   0.063
C18   1.586   0.246   -0.462
H19   -3.897  -0.070  -4.179
H20   -4.435  0.817   -2.732
H21   -4.669  -0.922  -2.815
H22   -0.865  -1.240  -1.025
H23   -2.452  -2.177  0.671
H24   -0.908  -1.598  1.353
H25   -1.494  1.370   0.410
H26   -0.792  1.246   -1.208
H27   -0.072  1.122   2.354
H28   2.197   0.852   3.299
H29   3.683   -0.202  -0.575
H30   1.414   0.080   -1.518

Bonds of each atom but hydrogen, with their lengths:
C1: C2 1.497, H19 1.085, H20 1.088, H21 1.088
C2: C1 1.497, O3 1.204, O4 1.348
O3: C2 1.204
O4: C2 1.348, C5 1.437
C5: O4 1.437, C6 1.506, C8 1.526, H22 1.092
C6: C5 1.506, F7 1.386, H23 1.088, H24 1.089
F7: C6 1.386
C8: C5 1.526, C9 1.503, H25 1.088, H26 1.089
C9: C8 1.503, C10 1.394, C18 1.396
C10: C9 1.394, C11 1.390, H27 1.082
C11: C10 1.390, C12 1.390, H28 1.080
C12: C11 1.390, C13 1.499, C17 1.390
C13: C12 1.499, F14 1.337, F15 1.342, F16 1.336
F14: C13 1.337
F15: C13 1.342
F16: C13 1.336
C17: C12 1.390, C18 1.388, H29 1.080
C18: C9 1.396, C17 1.388, H30 1.083

Double bond: C2=O3
Aromatic bonds: C9:C10, C9:C18, C10:C11, C11:C12, C12:C17, C17:C18

C5 [C@H]: H22, C6, C8 anticlockwise seen from O4

SMILES: CC(=O)O[C@H](CF)Cc1ccc(C(F)(F)F)cc1